Bond strengths (computed, isolated molecules, 298.15 K, some bonds left out, from a machine-learned potential, ±0.02 eV):

**C=Cc1cc(Cc2ccccc2)ccn1**

| bond | radicals formed | bond dissociation enthalpy (eV) |
| --- | --- | --- |
| C-H | C=Cc1cc([CH]c2ccccc2)ccn1 + hydrogen atom, [H] | 3.616 |
| C-C | C=Cc1c[c]ccn1 + benzyl radical, [CH2]c1ccccc1 | 3.931 |
| C-C | [CH2]c1ccnc(C=C)c1 + phenyl radical, [c]1ccccc1 | 3.966 |
| C-H | C=[C]c1cc(Cc2ccccc2)ccn1 + hydrogen atom, [H] | 4.603 |
| C-H | C=Cc1cc(Cc2ccccc2)c[c]n1 + hydrogen atom, [H] | 4.622 |
| C-H | [CH]=Cc1cc(Cc2ccccc2)ccn1 + hydrogen atom, [H] | 4.827 |
| C-C | vinyl radical, [CH]=C + [c]1cc(Cc2ccccc2)ccn1 | 4.874 |
| C-H | C=Cc1cc(Cc2c[c]ccc2)ccn1 + hydrogen atom, [H] | 4.882 |
| C-H | C=Cc1cc(Cc2[c]cccc2)ccn1 + hydrogen atom, [H] | 4.883 |
| C-H | C=Cc1[c]c(Cc2ccccc2)ccn1 + hydrogen atom, [H] | 4.890 |
| C-H | C=Cc1cc(Cc2cc[c]cc2)ccn1 + hydrogen atom, [H] | 4.898 |
| C-H | C=Cc1cc(Cc2ccccc2)[c]cn1 + hydrogen atom, [H] | 4.928 |

**C=Cc1cc(Cl)ccn1**

| bond | radicals formed | bond dissociation enthalpy (eV) |
| --- | --- | --- |
| C-Cl | C=Cc1c[c]ccn1 + chlorine atom, [Cl] | 4.170 |
| C-H | C=[C]c1cc(Cl)ccn1 + hydrogen atom, [H] | 4.617 |
| C-H | C=Cc1cc(Cl)c[c]n1 + hydrogen atom, [H] | 4.643 |
| C-H | [CH]=Cc1cc(Cl)ccn1 + hydrogen atom, [H] | 4.833 |
| C-C | vinyl radical, [CH]=C + Clc1c[c]ncc1 | 4.894 |
| C-H | C=Cc1[c]c(Cl)ccn1 + hydrogen atom, [H] | 4.965 |
| C-H | C=Cc1cc(Cl)[c]cn1 + hydrogen atom, [H] | 5.009 |

**C=Cc1cc(N(C)C)ccn1**

| bond | radicals formed | bond dissociation enthalpy (eV) |
| --- | --- | --- |
| C-N | C=Cc1cc([N]C)ccn1 + methyl radical, [CH3] | 3.232 |
| C-H | [CH2]N(C)c1ccnc(C=C)c1 + hydrogen atom, [H] | 3.933 |
| C-N | C=Cc1c[c]ccn1 + C[N]C | 4.207 |
| C-H | C=Cc1cc(N(C)C)c[c]n1 + hydrogen atom, [H] | 4.622 |
| C-H | C=[C]c1cc(N(C)C)ccn1 + hydrogen atom, [H] | 4.644 |
| C-H | [CH]=Cc1cc(N(C)C)ccn1 + hydrogen atom, [H] | 4.827 |
| C-H | C=Cc1[c]c(N(C)C)ccn1 + hydrogen atom, [H] | 4.847 |
| C-C | vinyl radical, [CH]=C + CN(C)c1c[c]ncc1 | 4.872 |
| C-H | C=Cc1cc(N(C)C)[c]cn1 + hydrogen atom, [H] | 4.878 |

**C=Cc1cc(OC(C)=O)ccn1**

| bond | radicals formed | bond dissociation enthalpy (eV) |
| --- | --- | --- |
| C-O | C=Cc1cc([O])ccn1 + acetyl radical, C[C]=O | 3.523 |
| C-C | C=Cc1cc(O[C]=O)ccn1 + methyl radical, [CH3] | 4.041 |
| C-H | [CH2]C(=O)Oc1ccnc(C=C)c1 + hydrogen atom, [H] | 4.271 |
| C-O | C=Cc1c[c]ccn1 + CC([O])=O | 4.317 |
| C-H | C=[C]c1cc(OC(C)=O)ccn1 + hydrogen atom, [H] | 4.620 |
| C-H | C=Cc1cc(OC(C)=O)c[c]n1 + hydrogen atom, [H] | 4.644 |
| C-H | [CH]=Cc1cc(OC(C)=O)ccn1 + hydrogen atom, [H] | 4.830 |
| C-C | vinyl radical, [CH]=C + CC(=O)Oc1c[c]ncc1 | 4.893 |
| C-H | C=Cc1[c]c(OC(C)=O)ccn1 + hydrogen atom, [H] | 4.923 |
| C-H | C=Cc1cc(OC(C)=O)[c]cn1 + hydrogen atom, [H] | 4.954 |

**C=Cc1cc(S(C)(=O)=O)ccn1**

| bond | radicals formed | bond dissociation enthalpy (eV) |
| --- | --- | --- |
| C-S | C=Cc1cc([S](=O)=O)ccn1 + methyl radical, [CH3] | 3.128 |
| C-S | C=Cc1c[c]ccn1 + C[S](=O)=O | 3.487 |
| C-H | [CH2]S(=O)(=O)c1ccnc(C=C)c1 + hydrogen atom, [H] | 4.533 |
| C-H | C=[C]c1cc(S(C)(=O)=O)ccn1 + hydrogen atom, [H] | 4.606 |
| C-H | C=Cc1cc(S(C)(=O)=O)c[c]n1 + hydrogen atom, [H] | 4.655 |
| C-H | [CH]=Cc1cc(S(C)(=O)=O)ccn1 + hydrogen atom, [H] | 4.838 |
| C-C | vinyl radical, [CH]=C + CS(=O)(=O)c1c[c]ncc1 | 4.915 |
| C-H | C=Cc1[c]c(S(C)(=O)=O)ccn1 + hydrogen atom, [H] | 4.953 |
| C-H | C=Cc1cc(S(C)(=O)=O)[c]cn1 + hydrogen atom, [H] | 5.001 |

**C=Cc1cc(S)ccn1**

| bond | radicals formed | bond dissociation enthalpy (eV) |
| --- | --- | --- |
| S-H | C=Cc1cc([S])ccn1 + hydrogen atom, [H] | 3.639 |
| C-S | C=Cc1c[c]ccn1 + sulfanyl radical, [SH] | 3.809 |
| C-H | C=Cc1cc(S)c[c]n1 + hydrogen atom, [H] | 4.628 |
| C-H | C=[C]c1cc(S)ccn1 + hydrogen atom, [H] | 4.797 |
| C-H | [CH]=Cc1cc(S)ccn1 + hydrogen atom, [H] | 4.829 |
| C-C | vinyl radical, [CH]=C + Sc1c[c]ncc1 | 4.879 |
| C-H | C=Cc1[c]c(S)ccn1 + hydrogen atom, [H] | 4.904 |
| C-H | C=Cc1cc(S)[c]cn1 + hydrogen atom, [H] | 4.939 |

**C=Cc1cc(SC)ccn1**

| bond | radicals formed | bond dissociation enthalpy (eV) |
| --- | --- | --- |
| C-S | C=Cc1cc([S])ccn1 + methyl radical, [CH3] | 3.088 |
| C-S | C=Cc1c[c]ccn1 + C[S] | 3.768 |
| C-H | [CH2]Sc1ccnc(C=C)c1 + hydrogen atom, [H] | 4.110 |
| C-H | C=Cc1cc(SC)c[c]n1 + hydrogen atom, [H] | 4.616 |
| C-C | vinyl radical, [CH]=C + CSc1c[c]ncc1 | 4.868 |
| C-H | [CH]=Cc1cc(SC)ccn1 + hydrogen atom, [H] | 4.875 |
| C-H | C=Cc1[c]c(SC)ccn1 + hydrogen atom, [H] | 4.878 |
| C-H | C=Cc1cc(SC)[c]cn1 + hydrogen atom, [H] | 4.911 |

**C=Cc1cc([N+](=O)[O-])ccn1**

| bond | radicals formed | bond dissociation enthalpy (eV) |
| --- | --- | --- |
| C-N | C=Cc1c[c]ccn1 + O=[N+][O-] | 3.067 |
| C-H | C=[C]c1cc([N+](=O)[O-])ccn1 + hydrogen atom, [H] | 4.610 |
| C-H | C=Cc1cc([N+](=O)[O-])c[c]n1 + hydrogen atom, [H] | 4.676 |
| C-H | [CH]=Cc1cc([N+](=O)[O-])ccn1 + hydrogen atom, [H] | 4.839 |
| C-C | vinyl radical, [CH]=C + O=[N+]([O-])c1c[c]ncc1 | 4.935 |
| C-H | C=Cc1[c]c([N+](=O)[O-])ccn1 + hydrogen atom, [H] | 5.013 |
| C-H | C=Cc1cc([N+](=O)[O-])[c]cn1 + hydrogen atom, [H] | 5.063 |